## Bonds broken and formed (computed, gas phase, 298.15 K, bond dissociation enthalpies in kJ/mol, machine-learned potential, ±2 kJ/mol)

CC(C)COC(=O)CS + water, O -> O=C(CS)OO + isobutane, CC(C)C
Broken: O-C in CC(C)COC(=O)CS 379, O-H in water, O 496
Formed: O-O in O=C(CS)OO 191, C-H in isobutane, CC(C)C 426
ΔH = 875 - 617 = 258 kJ/mol